Conformers (calculated, gas phase, atoms numbered as in the SMILES, hydrogens last, machine-learned potential, ±0.1 kcal/mol)

CP(C)c1nncn1C(=O)OCC(F)F

| conformer | shape | relative energy (kcal/mol) |
| --- | --- | --- |
| 1 | C1-P2-C4-N5 -4°; C7-N8-C9-O10 -4°; N8-C9-O11-C12 177°; C9-O11-C12-C13 80°; O11-C12-C13-F14 59° | 0.00 |
| 2 | C1-P2-C4-N5 108°; C7-N8-C9-O10 -175°; N8-C9-O11-C12 179°; C9-O11-C12-C13 79°; O11-C12-C13-F14 61° | 0.05 |
| 3 | C1-P2-C4-N5 108°; C7-N8-C9-O10 -174°; N8-C9-O11-C12 -178°; C9-O11-C12-C13 176°; O11-C12-C13-F14 176° | 0.39 |

CP(C)c1nncn1[C@H](S)C(=O)O[C@H](NO)/C(=N\O)C(F)F

| conformer | shape | relative energy (kcal/mol) |
| --- | --- | --- |
| 1 | C1-P2-C4-N5 -40°; C7-N8-C9-S10 -117°; N8-C9-S10-H31 -82°; N8-C9-C11-O12 160°; C9-C11-O13-C14 -174° | 0.00 |
| 2 | C1-P2-C4-N5 -30°; C7-N8-C9-S10 54°; N8-C9-S10-H31 -82°; N8-C9-C11-O12 77°; C9-C11-O13-C14 176°; hydrogen bond N15-H···O19 2.26 Å | 0.47 |
| 3 | C1-P2-C4-N5 39°; C7-N8-C9-S10 -118°; N8-C9-S10-H31 -69°; N8-C9-C11-O12 14°; C9-C11-O13-C14 177° | 1.51 |
| 4 | C1-P2-C4-N5 -31°; C7-N8-C9-S10 -120°; N8-C9-S10-H31 -96°; N8-C9-C11-O12 133°; C9-C11-O13-C14 178° | 2.01 |

CP(C)c1nncn1Cc1nc(F)c(C(F)(F)F)cc1[N+](=O)[O-]

| conformer | shape | relative energy (kcal/mol) |
| --- | --- | --- |
| 1 | C1-P2-C4-N5 -49°; C7-N8-C9-C10 -110°; N8-C9-C10-N11 13°; C12-C14-C15-F16 -60°; C19-C20-N21-O22 161° | 0.00 |
| 2 | C1-P2-C4-N5 52°; C7-N8-C9-C10 -112°; N8-C9-C10-N11 16°; C12-C14-C15-F16 -179°; C19-C20-N21-O22 159° | 0.02 |
| 3 | C1-P2-C4-N5 -48°; C7-N8-C9-C10 -98°; N8-C9-C10-N11 -11°; C12-C14-C15-F16 -61°; C19-C20-N21-O22 -167° | 0.10 |
| 4 | C1-P2-C4-N5 -6°; C7-N8-C9-C10 -134°; N8-C9-C10-N11 -122°; C12-C14-C15-F16 -62°; C19-C20-N21-O22 -152° | 0.62 |
| 5 | C1-P2-C4-N5 35°; C7-N8-C9-C10 80°; N8-C9-C10-N11 71°; C12-C14-C15-F16 61°; C19-C20-N21-O22 -147° | 0.79 |

CP(C)c1nncnc1[C@H](N)[C@](N)(c1nnno1)C(F)(F)F

| conformer | shape | relative energy (kcal/mol) |
| --- | --- | --- |
| 1 | C1-P2-C4-N5 -5°; N8-C9-C10-N11 100°; C9-C10-N11-H31 -63°; C9-C10-C12-N13 71°; C10-C12-N13-H33 170°; hydrogen bond N13-H···N8 2.19 Å | 0.00 |
| 2 | C1-P2-C4-N5 -105°; N8-C9-C10-N11 66°; C9-C10-N11-H31 175°; C9-C10-C12-N13 173°; C10-C12-N13-H33 162° | 1.31 |
| 3 | C1-P2-C4-N5 46°; N8-C9-C10-N11 47°; C9-C10-N11-H31 99°; C9-C10-C12-N13 82°; C10-C12-N13-H33 42° | 1.92 |
| 4 | C1-P2-C4-N5 54°; N8-C9-C10-N11 65°; C9-C10-N11-H31 57°; C9-C10-C12-N13 74°; C10-C12-N13-H33 -57°; hydrogen bond N13-H···N8 2.18 Å | 1.94 |
| 5 | C1-P2-C4-N5 94°; N8-C9-C10-N11 90°; C9-C10-N11-H31 -161°; C9-C10-C12-N13 82°; C10-C12-N13-H33 -172° | 1.95 |

CP(C)c1nncnc1[C@H](N)[C@@](N)(c1nnno1)C(F)(F)F

| conformer | shape | relative energy (kcal/mol) |
| --- | --- | --- |
| 1 | C1-P2-C4-N5 57°; N8-C9-C10-N11 65°; C9-C10-N11-H31 -76°; C9-C10-C12-N13 69°; C10-C12-N13-H33 -55°; hydrogen bond N13-H···N8 2.18 Å | 0.00 |
| 2 | C1-P2-C4-N5 -45°; N8-C9-C10-N11 54°; C9-C10-N11-H31 -35°; C9-C10-C12-N13 68°; C10-C12-N13-H33 -45°; hydrogen bond N13-H···N8 2.28 Å | 0.66 |
| 3 | C1-P2-C4-N5 -47°; N8-C9-C10-N11 59°; C9-C10-N11-H31 -180°; C9-C10-C12-N13 69°; C10-C12-N13-H33 -36°; hydrogen bond N13-H···N8 2.24 Å | 0.85 |
| 4 | C1-P2-C4-N5 -47°; N8-C9-C10-N11 43°; C9-C10-N11-H31 -55°; C9-C10-C12-N13 -58°; C10-C12-N13-H33 177° | 1.34 |
| 5 | C1-P2-C4-N5 -52°; N8-C9-C10-N11 -127°; C9-C10-N11-H31 -56°; C9-C10-C12-N13 -32°; C10-C12-N13-H33 175° | 3.21 |

CP(C)c1nncnc1/C=N\O

| conformer | shape | relative energy (kcal/mol) |
| --- | --- | --- |
| 1 | C1-P2-C4-N5 108°; N8-C9-C10-N11 -5°; C10-N11-O12-H21 3°; hydrogen bond O12-H···N8 1.75 Å | 0.00 |
| 2 | C1-P2-C4-N5 -53°; N8-C9-C10-N11 1°; C10-N11-O12-H21 0°; hydrogen bond O12-H···N8 1.75 Å | 0.68 |
| 3 | C1-P2-C4-N5 -43°; N8-C9-C10-N11 -125°; C10-N11-O12-H21 -178° | 1.99 |
| 4 | C1-P2-C4-N5 2°; N8-C9-C10-N11 -76°; C10-N11-O12-H21 178° | 2.58 |